Electron affinities of radicals (calculated, isolated molecules, 298.15 K, from a machine-learned potential, ±0.5 kcal/mol):

radical: anion, electron affinity (kcal/mol)
[NH]c1c[nH]c(O)n1: [NH-]c1c[nH]c(O)n1, 20.5
CN(CC(=O)O)C(=O)CC[NH]: CN(CC(=O)O)C(=O)CC[NH-], 35.9
Nc1c[nH]c([O])n1: Nc1c[nH]c([O-])n1, 39.0
NC1=C[N]C(O)=N1: Nc1c[n-]c(O)n1, 40.4
CN([CH]C(=O)O)C(=O)CCN: CN([CH-]C(=O)O)C(=O)CCN, 43.4
CN(CC(=O)O)C(=O)[CH]CN: CN(CC(=O)O)C(=O)[CH-]CN, 50.1
N#C[CH]NC(=O)CC(=O)O: N#C[CH-]NC(=O)CC(=O)O, 51.5
[CH2]S(=O)(=O)N=CC=COC(C)=O: [CH2-]S(=O)(=O)N=CC=COC(C)=O, 56.2
[CH2]C(=O)OC=CC=NS(C)(=O)=O: [CH2-]C(=O)OC=CC=NS(C)(=O)=O, 70.7
CSCN(C)C(=O)[CH]C(=O)O: CSCN(C)C(=O)[CH-]C(=O)O, 71.8
N#CCNC(=O)[CH]C(=O)O: N#CCNC(=O)[CH-]C(=O)O, 74.7
C=CC=C(C(=O)C([NH])=O)c1ccc(Cl)cc1: C=CC=C(C(=O)C([NH-])=O)c1ccc(Cl)cc1, 79.6
CSCN(C)C(=O)CC([O])=O: CSCN(C)C(=O)CC(=O)[O-], 89.3
N#CC[N]C(=O)CC(=O)O: N#CC[N-]C(=O)CC(=O)O, 98.9
N#CCNC(=O)CC([O])=O: N#CCNC(=O)CC(=O)[O-], 102.9